**Computed reaction enthalpies from bond strengths (gas phase, 298.15 K, bond dissociation enthalpies in kcal/mol, ±0.4 kcal/mol)**

C#CCC(C)Cl + [H][H] → C#CCCCl + C; broken C-C in C#CCC(C)Cl 90.1, H-H in [H][H] 104.1; formed C-H in C#CCCCl 98.6, C-H in C 104.7; ΔH 194.2 - 203.3 = -9.1 kcal/mol